Reaction thermochemistry (calculated, isolated molecules, 298.15 K, ±3 kJ/mol)

| reaction | type | reaction enthalpy (kJ/mol) | ΔG (kJ/mol) |
| --- | --- | --- | --- |
| N#CCCOC(=O)OCOC(F)(F)F + O → N#CCCOC(=O)O + OCOC(F)(F)F | hydrolysis of the C(=O)-O bond | -3 | -12 |